Electron affinities of radicals (calculated, isolated molecules, 298.15 K, machine-learned potential, ±1.8 kJ/mol):

radical: anion; electron affinity (kJ/mol)
CC1=C[N]C(O)=N1: Cc1c[n-]c(O)n1; 208.6